## Calculated conformers of O=C(OCCc1ccccc1)[C@H](O)[N+](=O)[O-] (gas phase, atoms numbered as in the SMILES, hydrogens last, from a machine-learned potential, ±0.004 eV)

{"conformer": "1", "shape": "O1-C2-O3-C4 4°; C2-O3-C4-C5 105°; O3-C4-C5-C6 -64°; C4-C5-C6-C7 -80°; O1-C2-C12-O13 17°; hydrogen bond O13-H···O1 2.14 Å", "relative_energy_ev": 0.000}
{"conformer": "2", "shape": "O1-C2-O3-C4 4°; C2-O3-C4-C5 80°; O3-C4-C5-C6 179°; C4-C5-C6-C7 78°; O1-C2-C12-O13 7°; hydrogen bond O13-H···O1 2.12 Å", "relative_energy_ev": 0.055}
{"conformer": "3", "shape": "O1-C2-O3-C4 -6°; C2-O3-C4-C5 -104°; O3-C4-C5-C6 60°; C4-C5-C6-C7 82°; O1-C2-C12-O13 6°; hydrogen bond O13-H···O1 2.11 Å", "relative_energy_ev": 0.062}
{"conformer": "4", "shape": "O1-C2-O3-C4 1°; C2-O3-C4-C5 -83°; O3-C4-C5-C6 -178°; C4-C5-C6-C7 -86°; O1-C2-C12-O13 10°; hydrogen bond O13-H···O1 2.13 Å", "relative_energy_ev": 0.067}
{"conformer": "5", "shape": "O1-C2-O3-C4 0°; C2-O3-C4-C5 -75°; O3-C4-C5-C6 -51°; C4-C5-C6-C7 -75°; O1-C2-C12-O13 9°; hydrogen bond O13-H···O1 2.13 Å", "relative_energy_ev": 0.076}